Reaction energies, computed (isolated molecules, 298.15 K, machine-learned potential, ±0.6 kcal/mol)

reaction	reaction enthalpy (kcal/mol)
NC1COC(C(=O)O)C1 + chlorine, ClCl ⇌ NC1(Cl)COC(C(=O)O)C1 + hydrogen chloride, Cl	-34.3
NC1COC(C(=O)O)C1 + methanol, CO ⇌ COC(=O)C1CC(N)CO1 + water, O	-3.3
NC1COC(C(=O)O)C1 + methane, C ⇌ CC1CC(N)CO1 + formic acid, O=CO	8.1
NC1COC(C(=O)O)C1 + chlorine, ClCl ⇌ NC1CC(C(=O)O)OC1Cl + hydrogen chloride, Cl	-32.5
NC1COC(C(=O)O)C1 ⇌ NC1CCOC1 + carbon dioxide, O=C=O	-3.7
NC1COC(C(=O)O)C1 + methylamine, CN ⇌ CNC(=O)C1CC(N)CO1 + water, O	-8.4